Geometry, computed (gas phase, Å, at the energy minimum)

COC(=O)[C@H]1CCN(S)C(=O)C1, C7H11NO3S:

Rotational constants (GHz): 2.134, 0.395, 0.349

23
COC(=O)[C@H]1CCN(S)C(=O)C1 C7H11NO3S
C 2.924 -2.192 1.353
O 2.047 -1.510 0.447
C 0.845 -1.207 0.957
O 0.502 -1.493 2.076
C 0.007 -0.445 -0.039
C -1.436 -0.333 0.413
C -2.251 0.346 -0.667
N -1.627 1.592 -1.106
S -2.645 2.605 -2.056
C -0.303 1.891 -1.032
O 0.167 2.891 -1.558
C 0.579 0.960 -0.225
H 2.485 -3.138 1.660
H 3.104 -1.580 2.233
H 3.842 -2.355 0.802
H 0.062 -0.977 -0.993
H -1.861 -1.315 0.616
H -1.480 0.238 1.341
H -2.374 -0.314 -1.531
H -3.246 0.587 -0.293
H -1.609 3.375 -2.430
H 0.717 1.433 0.750
H 1.548 0.942 -0.717

COC(=O)N1CC[C@H](C(C)(C)C)CC1=O, C11H19NO3:

Rotational constants (GHz): 1.491, 0.298, 0.269

34
COC(=O)N1CC[C@H](C(C)(C)C)CC1=O C11H19NO3
C 2.529 3.993 -2.736
O 2.063 3.039 -1.777
C 1.123 2.225 -2.241
O 0.616 2.312 -3.333
N 0.704 1.287 -1.293
C -0.544 0.592 -1.648
C -1.225 0.009 -0.429
C -0.276 -0.916 0.322
C -0.937 -1.720 1.467
C -1.918 -2.728 0.866
C -1.689 -0.816 2.443
C 0.129 -2.503 2.235
C 0.908 -0.065 0.772
C 1.565 0.761 -0.316
O 2.754 0.969 -0.304
H 2.889 3.487 -3.628
H 3.337 4.520 -2.242
H 1.731 4.678 -3.009
H -1.182 1.316 -2.144
H -0.326 -0.196 -2.373
H -2.117 -0.518 -0.767
H -1.549 0.820 0.227
H 0.102 -1.657 -0.394
H -1.408 -3.404 0.179
H -2.369 -3.329 1.657
H -2.728 -2.240 0.324
H -2.084 -1.412 3.266
H -2.531 -0.317 1.963
H -1.040 -0.052 2.873
H 0.781 -1.847 2.810
H 0.749 -3.092 1.557
H -0.348 -3.190 2.936
H 1.709 -0.657 1.205
H 0.580 0.651 1.532